## Calculated conformers (isolated molecules, atoms numbered as in the SMILES, hydrogens last, ±0.004 eV)

### NC(=O)[C@@H]1N[C@@H]2CCC[C@@]23CC[C@H]3O1

conformer: shape | relative energy (eV)
- 1: H15-N1-C2-O3 6°; N1-C2-C4-N5 132° | 0.000
- 2: H15-N1-C2-O3 0°; N1-C2-C4-N5 129° | 0.148
- 3: H15-N1-C2-O3 10°; N1-C2-C4-N5 179°; hydrogen bond N5-H···O3 2.16 Å | 0.148
- 4: H15-N1-C2-O3 161°; N1-C2-C4-N5 -180°; hydrogen bond N5-H···O3 2.15 Å | 0.152

### NC(=O)[C@@H]1N[C@@H]2CCC[C@]23CC[C@H]3O1

- 1: H15-N1-C2-O3 160°; N1-C2-C4-N5 175° | 0.000
- 2: H15-N1-C2-O3 -177°; N1-C2-C4-N5 127° | 0.087
- 3: H15-N1-C2-O3 -167°; N1-C2-C4-N5 -56° | 0.147
- 4: H15-N1-C2-O3 169°; N1-C2-C4-N5 29° | 0.249

### NC(=O)[C@@H]1N[C@H]2CCC[C@@]23CC[C@H]3O1

- 1: H15-N1-C2-O3 -6°; N1-C2-C4-N5 148°; C2 on C4 axial; C7 on C6 equatorial; C9 on C10 equatorial; C11 on C10 axial; C12 on C13 axial | 0.000
- 2: H15-N1-C2-O3 6°; N1-C2-C4-N5 151°; hydrogen bond N5-H···O3 2.22 Å | 0.030
- 3: H15-N1-C2-O3 0°; N1-C2-C4-N5 105° | 0.148

### C=C(CO/C=C\OC(C)=O)P(C)C

- 1: C1-C2-C3-O4 122°; C2-C3-O4-C5 -72°; C3-O4-C5-C6 164°; C5-C6-O7-C8 -177°; C6-O7-C8-C9 180° | 0.000
- 2: C1-C2-C3-O4 125°; C2-C3-O4-C5 170°; C3-O4-C5-C6 -160°; C5-C6-O7-C8 177°; C6-O7-C8-C9 -179° | 0.038
- 3: C1-C2-C3-O4 132°; C2-C3-O4-C5 171°; C3-O4-C5-C6 -168°; C5-C6-O7-C8 179°; C6-O7-C8-C9 -179° | 0.039
- 4: C1-C2-C3-O4 9°; C2-C3-O4-C5 76°; C3-O4-C5-C6 -178°; C5-C6-O7-C8 -178°; C6-O7-C8-C9 -180° | 0.051
- 5: C1-C2-C3-O4 104°; C2-C3-O4-C5 168°; C3-O4-C5-C6 -177°; C5-C6-O7-C8 -176°; C6-O7-C8-C9 -179° | 0.090